# Enthalpies of homolysis, calculated (isolated molecules, 298.15 K, some bonds left out, ±0.02 eV)

## O=C(O)C(NC1CC1)C(F)F

bond,radicals formed,enthalpy of homolysis (eV)
C-F,O=C(O)C([CH]F)NC1CC1 + fluorine atom ([F]),5.285
C-H,O=C(O)C(NC1[CH]C1)C(F)F + hydrogen atom ([H]),4.770
C-O,O=[C]C(NC1CC1)C(F)F + hydroxyl radical ([OH]),4.768
C-H,O=C(O)C(NC1CC1)[C](F)F + hydrogen atom ([H]),4.515
C-H,O=C(O)C(N[C]1CC1)C(F)F + hydrogen atom ([H]),4.440
C-N,[NH]C(C(=O)O)C(F)F + [CH]1CC1,4.160
N-H,O=C(O)C([N]C1CC1)C(F)F + hydrogen atom ([H]),4.061
C-C,O=[C]O + FC(F)[CH]NC1CC1,3.627
C-H,O=C(O)[C](NC1CC1)C(F)F + hydrogen atom ([H]),3.540
C-N,O=C(O)[CH]C(F)F + [NH]C1CC1,3.348
C-C,O=C(O)[CH]NC1CC1 + F[CH]F,3.195

## CCOC1(C(F)F)CC(B(O)O)CC1C(F)(F)F

bond,radicals formed,enthalpy of homolysis (eV)
B-O,CCOC1(C(F)F)CC([B]O)CC1C(F)(F)F + hydroxyl radical ([OH]),6.454
C-F,CCOC1(C(F)F)CC(B(O)O)CC1[C](F)F + fluorine atom ([F]),5.490
C-F,CCOC1([CH]F)CC(B(O)O)CC1C(F)(F)F + fluorine atom ([F]),5.165
O-H,CCOC1(C(F)F)CC(B([O])O)CC1C(F)(F)F + hydrogen atom ([H]),4.959
C-H,[CH2]COC1(C(F)F)CC(B(O)O)CC1C(F)(F)F + hydrogen atom ([H]),4.461
C-H,CCOC1([C](F)F)CC(B(O)O)CC1C(F)(F)F + hydrogen atom ([H]),4.459
C-B,CCOC1(C(F)F)C[CH]CC1C(F)(F)F + O[B]O,4.321
C-H,CCOC1(C(F)F)CC(B(O)O)C[C]1C(F)(F)F + hydrogen atom ([H]),4.240
C-C,CCOC1(C(F)F)[CH]CC(B(O)O)C1 + F[C](F)F,4.211
C-H,CCOC1(C(F)F)[CH]C(B(O)O)CC1C(F)(F)F + hydrogen atom ([H]),4.164
C-H,CCOC1(C(F)F)CC(B(O)O)[CH]C1C(F)(F)F + hydrogen atom ([H]),4.141
C-H,C[CH]OC1(C(F)F)CC(B(O)O)CC1C(F)(F)F + hydrogen atom ([H]),4.121
C-H,CCOC1(C(F)F)C[C](B(O)O)CC1C(F)(F)F + hydrogen atom ([H]),3.883
C-C,methyl radical ([CH3]) + [CH2]OC1(C(F)F)CC(B(O)O)CC1C(F)(F)F,3.866
C-C,CCO[C]1CC(B(O)O)CC1C(F)(F)F + F[CH]F,3.747
C-O,ethyl radical ([CH2]C) + [O]C1(C(F)F)CC(B(O)O)CC1C(F)(F)F,3.708
C-O,CC[O] + OB(O)C1C[C](C(F)F)C(C(F)(F)F)C1,3.594

## CC(=O)NCC(N)CC(C)(C)C

bond,radicals formed,enthalpy of homolysis (eV)
N-H,CC(=O)[N]CC(N)CC(C)(C)C + hydrogen atom ([H]),4.637
C-H,[CH2]C(C)(C)CC(N)CNC(C)=O + hydrogen atom ([H]),4.409
N-H,CC(=O)NCC([NH])CC(C)(C)C + hydrogen atom ([H]),4.293
C-H,[CH2]C(=O)NCC(N)CC(C)(C)C + hydrogen atom ([H]),4.272
C-H,CC(=O)NCC(N)[CH]C(C)(C)C + hydrogen atom ([H]),4.228
C-N,acetyl radical (C[C]=O) + CC(C)(C)CC(N)C[NH],4.214
C-N,CC([NH])=O + [CH2]C(N)CC(C)(C)C,4.205
C-H,CC(=O)N[CH]C(N)CC(C)(C)C + hydrogen atom ([H]),4.049
C-H,CC(=O)NC[C](N)CC(C)(C)C + hydrogen atom ([H]),3.931
C-C,methyl radical ([CH3]) + CC(C)(C)CC(N)CN[C]=O,3.810
C-N,CC(=O)NC[CH]CC(C)(C)C + amino radical ([NH2]),3.684
C-C,C[C](C)CC(N)CNC(C)=O + methyl radical ([CH3]),3.648
C-C,[CH2]C(N)CNC(C)=O + tert-butyl radical (C[C](C)C),3.642
C-C,CC(=O)NC[CH]N + [CH2]C(C)(C)C,3.446
C-C,[CH2]NC(C)=O + CC(C)(C)C[CH]N,3.281